**Bond dissociation enthalpies of C=CCNC(C)=O, calculated (gas phase, 298.15 K, ±1.8 kJ/mol)**

| bond | radicals formed | bond dissociation enthalpy (kJ/mol) |
| --- | --- | --- |
| C-C | [CH]=C + [CH2]NC(C)=O | 392 |
| C-N | [CH2]C=C + CC([NH])=O | 337 |
| C-N | C=CC[NH] + C[C]=O | 403 |
| C-C | C=CCN[C]=O + [CH3] | 369 |
| C-H | [CH]=CCNC(C)=O + [H] | 465 |
| C-H | C=[C]CNC(C)=O + [H] | 457 |
| C-H | C=C[CH]NC(C)=O + [H] | 332 |
| N-H | C=CC[N]C(C)=O + [H] | 450 |
| C-H | [CH2]C(=O)NCC=C + [H] | 412 |